Bond dissociation enthalpies, computed (isolated molecules, 298.15 K, machine-learned potential, ±0.02 eV):

C#Cc1cccnn1:

| bond | radicals formed | bond dissociation enthalpy (eV) |
| --- | --- | --- |
| C-H | C#Cc1cc[c]nn1 + [H] | 4.741 |
| C-H | C#Cc1c[c]cnn1 + [H] | 4.836 |
| C-H | C#Cc1[c]ccnn1 + [H] | 4.857 |
| C-C | [C]#C + [c]1cccnn1 | 5.801 |
| C-H | [C]#Cc1cccnn1 + [H] | 5.806 |

C=Cc1ccc(Br)nn1:

| bond | radicals formed | bond dissociation enthalpy (eV) |
| --- | --- | --- |
| C-Br | C=Cc1cc[c]nn1 + [Br] | 3.377 |
| C-H | C=[C]c1ccc(Br)nn1 + [H] | 4.615 |
| C-H | C=Cc1[c]cc(Br)nn1 + [H] | 4.792 |
| C-H | [CH]=Cc1ccc(Br)nn1 + [H] | 4.803 |
| C-H | C=Cc1c[c]c(Br)nn1 + [H] | 4.882 |
| C-C | [CH]=C + Brc1cc[c]nn1 | 4.960 |

C=Cc1ccc(C#N)nn1:

| bond | radicals formed | bond dissociation enthalpy (eV) |
| --- | --- | --- |
| C-H | C=[C]c1ccc(C#N)nn1 + [H] | 4.575 |
| C-H | [CH]=Cc1ccc(C#N)nn1 + [H] | 4.810 |
| C-H | C=Cc1[c]cc(C#N)nn1 + [H] | 4.817 |
| C-H | C=Cc1c[c]c(C#N)nn1 + [H] | 4.883 |
| C-C | [CH]=C + N#Cc1cc[c]nn1 | 4.994 |
| C-C | C=Cc1cc[c]nn1 + [C]#N | 5.478 |